## Heats of reaction, computed (gas phase, 298.15 K, from a machine-learned potential, ±3 kJ/mol)

reaction,type,ΔH (kJ/mol),Gibbs energy of reaction (kJ/mol)
CN(C=O)C[N+](=O)[O-] + ClCl ⇌ O=CN(CCl)C[N+](=O)[O-] + Cl,chlorination of a saturated carbon,-118,-116
CN(C=O)C[N+](=O)[O-] + OO ⇌ CN(C[N+](=O)[O-])C(=O)O + O,oxidation of the C(=O)-H group with hydrogen peroxide,-347,-341